## Bond dissociation enthalpies (calculated, gas phase, 298.15 K, ±3 kJ/mol)

### Oc1ccc2cc(-c3ccccc3)oc2c1

| bond | radicals formed | bond dissociation enthalpy (kJ/mol) |
| --- | --- | --- |
| O-H | [O]c1ccc2cc(-c3ccccc3)oc2c1 + hydrogen atom ([H]) | 344 |
| C-O | hydroxyl radical ([OH]) + [c]1ccc2cc(-c3ccccc3)oc2c1 | 464 |
| C-H | Oc1ccc2cc(-c3[c]cccc3)oc2c1 + hydrogen atom ([H]) | 472 |
| C-H | Oc1ccc2cc(-c3c[c]ccc3)oc2c1 + hydrogen atom ([H]) | 472 |
| C-H | Oc1ccc2cc(-c3cc[c]cc3)oc2c1 + hydrogen atom ([H]) | 473 |
| C-H | Oc1c[c]c2cc(-c3ccccc3)oc2c1 + hydrogen atom ([H]) | 475 |
| C-H | Oc1[c]cc2cc(-c3ccccc3)oc2c1 + hydrogen atom ([H]) | 476 |
| C-H | Oc1[c]c2oc(-c3ccccc3)cc2cc1 + hydrogen atom ([H]) | 485 |
| C-H | Oc1ccc2[c]c(-c3ccccc3)oc2c1 + hydrogen atom ([H]) | 501 |
| C-C | Oc1ccc2c[c]oc2c1 + phenyl radical ([c]1ccccc1) | 536 |

### Oc1ccc2cc(C(F)(F)F)oc2c1

| bond | radicals formed | bond dissociation enthalpy (kJ/mol) |
| --- | --- | --- |
| O-H | [O]c1ccc2cc(C(F)(F)F)oc2c1 + hydrogen atom ([H]) | 359 |
| C-O | hydroxyl radical ([OH]) + FC(F)(F)c1cc2cc[c]cc2o1 | 466 |
| C-H | Oc1c[c]c2cc(C(F)(F)F)oc2c1 + hydrogen atom ([H]) | 477 |
| C-H | Oc1[c]cc2cc(C(F)(F)F)oc2c1 + hydrogen atom ([H]) | 477 |
| C-C | Oc1ccc2c[c]oc2c1 + F[C](F)F | 482 |
| C-H | Oc1[c]c2oc(C(F)(F)F)cc2cc1 + hydrogen atom ([H]) | 487 |
| C-F | Oc1ccc2cc([C](F)F)oc2c1 + fluorine atom ([F]) | 490 |
| C-H | Oc1ccc2[c]c(C(F)(F)F)oc2c1 + hydrogen atom ([H]) | 507 |